## Calculated conformers (gas phase, atoms numbered as in the SMILES, hydrogens last, ±0.4 kJ/mol)

### C=C[C@@H](OC(=O)CC#CC)c1ccc(N)cc1

| conformer | shape | ΔE (kJ/mol) |
| --- | --- | --- |
| 1 | C1-C2-C3-O4 -1°; C2-C3-O4-C5 -155°; C3-O4-C5-O6 4°; O4-C5-C7-C8 -176°; C2-C3-C11-C12 -46° | 0.00 |
| 2 | C1-C2-C3-O4 0°; C2-C3-O4-C5 -155°; C3-O4-C5-O6 4°; O4-C5-C7-C8 -175°; C2-C3-C11-C12 136° | 0.10 |
| 3 | C1-C2-C3-O4 -2°; C2-C3-O4-C5 -157°; C3-O4-C5-O6 6°; O4-C5-C7-C8 56°; C2-C3-C11-C12 133° | 0.18 |
| 4 | C1-C2-C3-O4 0°; C2-C3-O4-C5 -154°; C3-O4-C5-O6 4°; O4-C5-C7-C8 -172°; C2-C3-C11-C12 137° | 0.21 |
| 5 | C1-C2-C3-O4 -1°; C2-C3-O4-C5 -154°; C3-O4-C5-O6 4°; O4-C5-C7-C8 -175°; C2-C3-C11-C12 137° | 0.29 |

### C=C[C@@H](OC(=O)CC#CC)c1ccc(OC)cc1

| conformer | shape | ΔE (kJ/mol) |
| --- | --- | --- |
| 1 | C1-C2-C3-O4 0°; C2-C3-O4-C5 -162°; C3-O4-C5-O6 13°; O4-C5-C7-C8 72°; C2-C3-C11-C12 127° | 0.00 |
| 2 | C1-C2-C3-O4 1°; C2-C3-O4-C5 -152°; C3-O4-C5-O6 1°; O4-C5-C7-C8 -42°; C2-C3-C11-C12 138° | 0.15 |
| 3 | C1-C2-C3-O4 1°; C2-C3-O4-C5 -151°; C3-O4-C5-O6 1°; O4-C5-C7-C8 -43°; C2-C3-C11-C12 138° | 0.23 |
| 4 | C1-C2-C3-O4 0°; C2-C3-O4-C5 -154°; C3-O4-C5-O6 4°; O4-C5-C7-C8 -173°; C2-C3-C11-C12 135° | 0.81 |
| 5 | C1-C2-C3-O4 -2°; C2-C3-O4-C5 -157°; C3-O4-C5-O6 6°; O4-C5-C7-C8 58°; C2-C3-C11-C12 -48° | 1.67 |

### C=C[C@@H](OC(=O)CC#N)C1CC1

| conformer | shape | ΔE (kJ/mol) |
| --- | --- | --- |
| 1 | C1-C2-C3-O4 0°; C2-C3-O4-C5 -140°; C3-O4-C5-O6 -1°; O4-C5-C7-C8 -30°; C2-C3-C10-C11 158° | 0.00 |
| 2 | C1-C2-C3-O4 116°; C2-C3-O4-C5 -86°; C3-O4-C5-O6 -4°; O4-C5-C7-C8 -34°; C2-C3-C10-C11 87° | 2.49 |
| 3 | C1-C2-C3-O4 125°; C2-C3-O4-C5 -142°; C3-O4-C5-O6 1°; O4-C5-C7-C8 -19°; C2-C3-C10-C11 89° | 2.56 |
| 4 | C1-C2-C3-O4 124°; C2-C3-O4-C5 -140°; C3-O4-C5-O6 5°; O4-C5-C7-C8 61°; C2-C3-C10-C11 90° | 2.62 |
| 5 | C1-C2-C3-O4 -127°; C2-C3-O4-C5 -82°; C3-O4-C5-O6 -1°; O4-C5-C7-C8 175°; C2-C3-C10-C11 158° | 4.87 |

### C=C[C@@H](OC(=O)CC#N)C1CCC1

| conformer | shape | ΔE (kJ/mol) |
| --- | --- | --- |
| 1 | C1-C2-C3-O4 -1°; C2-C3-O4-C5 -137°; C3-O4-C5-O6 -2°; O4-C5-C7-C8 -32°; C2-C3-C10-C11 66° | 0.00 |
| 2 | C1-C2-C3-O4 124°; C2-C3-O4-C5 -132°; C3-O4-C5-O6 5°; O4-C5-C7-C8 56°; C2-C3-C10-C11 -64° | 0.39 |
| 3 | C1-C2-C3-O4 127°; C2-C3-O4-C5 -135°; C3-O4-C5-O6 6°; O4-C5-C7-C8 61°; C2-C3-C10-C11 175° | 0.48 |
| 4 | C1-C2-C3-O4 -1°; C2-C3-O4-C5 -139°; C3-O4-C5-O6 1°; O4-C5-C7-C8 179°; C2-C3-C10-C11 65° | 3.37 |
| 5 | C1-C2-C3-O4 -3°; C2-C3-O4-C5 -136°; C3-O4-C5-O6 -1°; O4-C5-C7-C8 178°; C2-C3-C10-C11 -173° | 4.48 |